Geometry, calculated (isolated molecules, Å, at the energy minimum):

**CC(=O)[C@]1(CC(F)(F)F)CC[C@@H](C(C)C)C[C@H]([N+](=O)[O-])C[C@H]1Br, C15H23BrF3NO3**

46
CC(=O)[C@]1(CC(F)(F)F)CC[C@@H](C(C)C)C[C@H]([N+](=O)[O-])C[C@H]1Br C15H23BrF3NO3
C 1.5940 2.0827 1.3902
C 0.4096 1.9755 0.4559
O 0.4639 2.4567 -0.6527
C -0.8650 1.2859 0.9756
C -1.3730 2.1292 2.1736
C -1.7113 3.5863 1.9537
F -2.0797 4.1356 3.1177
F -0.6571 4.2865 1.5076
F -2.7082 3.7898 1.0912
C -0.5608 -0.1199 1.5706
C 0.6041 -0.9687 1.0226
C 0.8838 -1.0170 -0.4822
C 2.2873 -1.6081 -0.7399
C 2.4281 -3.0715 -0.3315
C 2.7253 -1.4196 -2.1890
C -0.1892 -1.7411 -1.2882
C -1.5785 -1.1177 -1.1680
N -2.4244 -1.8435 -2.1881
O -2.4714 -1.3979 -3.3235
O -2.9600 -2.8754 -1.8145
C -1.6256 0.3891 -1.4043
C -1.9027 1.2467 -0.1703
Br -3.6752 0.7080 0.5056
H 1.4763 1.5220 2.3132
H 2.4808 1.7363 0.8626
H 1.7362 3.1361 1.6262
H -0.6088 2.1323 2.9497
H -2.2598 1.6562 2.5914
H -0.3594 0.0053 2.6362
H -1.4961 -0.6768 1.5337
H 0.4419 -1.9855 1.3882
H 1.5243 -0.6284 1.5018
H 0.9402 0.0067 -0.8569
H 2.9712 -1.0228 -0.1155
H 2.1641 -3.2382 0.7120
H 1.8004 -3.7153 -0.9481
H 3.4589 -3.3983 -0.4668
H 3.7797 -1.6706 -2.3007
H 2.5872 -0.3882 -2.5156
H 2.1657 -2.0673 -2.8643
H 0.0859 -1.7186 -2.3445
H -0.2565 -2.7869 -0.9841
H -2.0523 -1.3932 -0.2328
H -0.7049 0.7409 -1.8659
H -2.4211 0.6024 -2.1147
H -2.0679 2.2604 -0.5169

Rotational constants (GHz): 0.284, 0.173, 0.125

**CC(=O)[C@]1(CC2CCCC2)[C@H](C(F)F)[N@]1C(C)C, C14H23F2NO**

41
CC(=O)[C@]1(CC2CCCC2)[C@H](C(F)F)[N@]1C(C)C C14H23F2NO
C 0.5939 0.5523 2.6445
C 0.8399 1.0474 1.2409
O 1.6890 1.8892 1.0263
C -0.0555 0.5179 0.1493
C -0.7413 -0.8087 0.3923
C 0.1913 -2.0135 0.3660
C 0.7926 -2.3572 -0.9976
C 1.3540 -3.7655 -0.7882
C 0.3904 -4.4441 0.2138
C -0.5157 -3.3169 0.7467
C 0.2029 0.8921 -1.2757
C 1.4153 1.6333 -1.7563
F 2.4635 0.7665 -1.8098
F 1.1819 2.0326 -3.0423
N -0.9026 1.5073 -0.5647
C -0.8586 2.9351 -0.2263
C -1.7491 3.1565 0.9831
C -1.3646 3.7032 -1.4360
H 1.2496 1.0916 3.3207
H 0.7854 -0.5171 2.7208
H -0.4470 0.7129 2.9262
H -1.4995 -0.9261 -0.3848
H -1.2794 -0.7732 1.3428
H 1.0245 -1.8565 1.0611
H 1.5459 -1.6478 -1.3359
H -0.0110 -2.3772 -1.7412
H 2.3528 -3.6943 -0.3563
H 1.4473 -4.3195 -1.7203
H 0.9449 -4.9171 1.0227
H -0.1988 -5.2250 -0.2639
H -1.4859 -3.3412 0.2438
H -0.7060 -3.3932 1.8172
H -0.1068 0.1580 -2.0130
H 1.7140 2.4951 -1.1761
H 0.1520 3.2721 0.0200
H -1.7968 4.2165 1.2278
H -2.7564 2.7975 0.7741
H -1.3706 2.6279 1.8583
H -2.3808 3.3911 -1.6748
H -1.3669 4.7722 -1.2263
H -0.7380 3.5257 -2.3085

Rotational constants (GHz): 0.592, 0.282, 0.239

**CC(=O)[C@]1(CC2CCCC2)[C@@H](C(F)F)[N@]1C(C)C, C14H23F2NO**

41
CC(=O)[C@]1(CC2CCCC2)[C@@H](C(F)F)[N@]1C(C)C C14H23F2NO
C -0.8031 2.3740 1.2086
C -1.3165 0.9727 0.9840
O -2.4749 0.6929 1.2088
C -0.3203 -0.0811 0.5395
C 0.8411 0.3977 -0.3024
C 0.4705 0.9953 -1.6548
C 1.6722 1.6369 -2.3583
C 1.2962 1.6969 -3.8543
C 0.0143 0.8472 -3.9934
C -0.0491 0.0209 -2.7098
C -0.8648 -1.4703 0.4806
C -0.3643 -2.5338 -0.4412
F -0.3936 -3.7305 0.2064
F -1.1973 -2.6533 -1.5086
N 0.0348 -1.1036 1.5519
C -0.5348 -1.0812 2.9057
C 0.3054 -0.1681 3.7791
C -0.5215 -2.5090 3.4231
H -0.5780 2.8550 0.2574
H -1.5665 2.9450 1.7275
H 0.1189 2.3634 1.7883
H 1.3984 1.1366 0.2801
H 1.5292 -0.4362 -0.4504
H -0.2991 1.7635 -1.5214
H 2.5433 0.9934 -2.2127
H 1.9227 2.6125 -1.9419
H 1.1265 2.7201 -4.1848
H 2.1006 1.2956 -4.4685
H -0.8606 1.4972 -4.0424
H 0.0108 0.2339 -4.8924
H 0.6325 -0.8331 -2.7791
H -1.0437 -0.3657 -2.4981
H -1.9197 -1.5663 0.7205
H 0.6488 -2.3763 -0.8029
H -1.5691 -0.7219 2.8866
H 0.2677 0.8646 3.4348
H -0.0559 -0.1913 4.8064
H 1.3448 -0.4954 3.7671
H -0.9509 -2.5492 4.4234
H -1.0966 -3.1665 2.7731
H 0.5014 -2.8824 3.4646

Rotational constants (GHz): 0.563, 0.295, 0.230

**CC(=O)[C@]1(CCO)COCC[C@H]2NCC[C@H]21, C12H21NO3**

37
CC(=O)[C@]1(CCO)COCC[C@H]2NCC[C@H]21 C12H21NO3
C 2.0604 -2.1963 1.2048
C 1.6350 -1.1278 0.2280
O 2.2659 -0.9376 -0.7892
C 0.3974 -0.2785 0.5767
C 0.7477 0.6135 1.7837
C 1.9574 1.5007 1.5775
O 2.1079 2.2700 2.7634
C -0.7093 -1.2468 1.0054
O -0.8004 -2.3233 0.0945
C -1.8201 -2.2228 -0.8895
C -1.9973 -0.8365 -1.4804
C -0.6977 -0.1179 -1.8376
N -1.0364 1.0169 -2.7094
C -1.4624 2.0991 -1.7969
C -0.9055 1.7692 -0.3909
C 0.0098 0.5656 -0.6448
H 2.0229 -1.8454 2.2350
H 3.0676 -2.5171 0.9573
H 1.3789 -3.0416 1.1128
H 0.9309 -0.0054 2.6641
H -0.1091 1.2450 2.0230
H 2.8490 0.8933 1.3953
H 1.8156 2.1511 0.7105
H 2.8880 2.8187 2.6720
H -1.6612 -0.7204 1.1144
H -0.4649 -1.6752 1.9784
H -1.5203 -2.9245 -1.6668
H -2.7704 -2.5696 -0.4702
H -2.5939 -0.2116 -0.8127
H -2.5812 -0.9379 -2.3963
H -0.0285 -0.7984 -2.3639
H -0.1876 1.3105 -3.1754
H -1.0977 3.0544 -2.1688
H -2.5504 2.1524 -1.7793
H -0.3681 2.6109 0.0434
H -1.7157 1.5187 0.2968
H 0.9438 0.9448 -1.0648

Rotational constants (GHz): 0.681, 0.477, 0.356

**CC(=O)[C@]1(CCc2ccccc2CCO)CCC[C@H]1NN, C17H26N2O2**

47
CC(=O)[C@]1(CCc2ccccc2CCO)CCC[C@H]1NN C17H26N2O2
C 0.6448 0.8750 3.6993
C -0.4978 0.7589 2.7233
O -1.5194 0.1699 3.0163
C -0.3230 1.4001 1.3598
C 0.7293 0.6095 0.5464
C 0.6446 -0.9182 0.6531
C 1.5469 -1.5971 -0.3447
C 2.8256 -1.9942 0.0448
C 3.7025 -2.5953 -0.8505
C 3.2986 -2.8087 -2.1621
C 2.0261 -2.4157 -2.5604
C 1.1379 -1.8068 -1.6730
C -0.2396 -1.4244 -2.1477
C -1.2871 -2.4929 -1.8351
O -2.5830 -2.1053 -2.2445
C 0.1003 2.8773 1.4585
C -0.2277 3.4542 0.0725
C -1.3789 2.5810 -0.4768
C -1.6672 1.5473 0.6187
N -2.1708 0.2877 0.0901
N -3.3886 0.4010 -0.6491
H 0.7342 1.9101 4.0309
H 0.4596 0.2347 4.5560
H 1.5883 0.6071 3.2240
H 0.6392 0.8951 -0.5026
H 1.7277 0.9256 0.8614
H 0.9300 -1.2343 1.6592
H -0.3841 -1.2310 0.5008
H 3.1344 -1.8334 1.0709
H 4.6883 -2.8968 -0.5251
H 3.9674 -3.2767 -2.8706
H 1.7104 -2.5788 -3.5834
H -0.2280 -1.2662 -3.2269
H -0.5707 -0.4983 -1.6785
H -1.2672 -2.7348 -0.7678
H -1.0501 -3.4081 -2.3777
H -2.9166 -1.4361 -1.6341
H 1.1485 2.9952 1.7307
H -0.5009 3.3751 2.2234
H 0.6420 3.3872 -0.5789
H -0.5002 4.5056 0.1330
H -2.2624 3.1703 -0.7146
H -1.0765 2.0661 -1.3906
H -2.3820 1.9805 1.3359
H -2.3795 -0.3146 0.8774
H -4.0569 0.9984 -0.1648
H -3.1686 0.8547 -1.5270

Rotational constants (GHz): 0.399, 0.235, 0.186